**Conformers, calculated (isolated molecules, atoms numbered as in the SMILES, hydrogens last, machine-learned potential, ±0.4 kJ/mol)**

O=C(Oc1cc(NS(=O)(=O)c2ncncn2)[nH]n1)c1cncnc1

{"conformer": "1", "shape": "O1-C2-O3-C4 -2°; C2-O3-C4-C5 31°; C5-C6-N7-S8 -118°; C6-N7-S8-O9 175°; N7-S8-C11-N12 37°", "delta_e_kj_per_mol": 0.00}
{"conformer": "2", "shape": "O1-C2-O3-C4 0°; C2-O3-C4-C5 29°; C5-C6-N7-S8 -124°; C6-N7-S8-O9 176°; N7-S8-C11-N12 -146°", "delta_e_kj_per_mol": 0.05}
{"conformer": "3", "shape": "O1-C2-O3-C4 -3°; C2-O3-C4-C5 40°; C5-C6-N7-S8 -116°; C6-N7-S8-O9 -52°; N7-S8-C11-N12 -146°", "delta_e_kj_per_mol": 0.17}

O=C(Oc1cc(S(=O)(=O)N[C@]23CCCC[C@@H]2CCC3)c[nH]1)C1CC1

{"conformer": "1", "shape": "O1-C2-O3-C4 0°; C2-O3-C4-C5 -178°; C5-C6-S7-O8 -176°; C6-S7-N10-C11 97°; S7-N10-C11-C12 -62°; N10 on C11 axial; C19 on C11 equatorial; C17 on C16 equatorial; hydrogen bond N21-H···O1 2.01 Å", "delta_e_kj_per_mol": 0.00}
{"conformer": "2", "shape": "O1-C2-O3-C4 1°; C2-O3-C4-C5 175°; C5-C6-S7-O8 -39°; C6-S7-N10-C11 53°; S7-N10-C11-C12 -82°; N10 on C11 axial; C19 on C11 equatorial; C17 on C16 equatorial; hydrogen bond N21-H···O1 2.01 Å", "delta_e_kj_per_mol": 1.76}
{"conformer": "3", "shape": "O1-C2-O3-C4 0°; C2-O3-C4-C5 179°; C5-C6-S7-O8 23°; C6-S7-N10-C11 53°; S7-N10-C11-C12 -81°; N10 on C11 axial; C19 on C11 equatorial; C17 on C16 equatorial; hydrogen bond N21-H···O1 2.01 Å", "delta_e_kj_per_mol": 4.49}
{"conformer": "4", "shape": "O1-C2-O3-C4 0°; C2-O3-C4-C5 -177°; C5-C6-S7-O8 33°; C6-S7-N10-C11 112°; S7-N10-C11-C12 -68°; N10 on C11 axial; C19 on C11 equatorial; C17 on C16 equatorial; hydrogen bond N21-H···O1 2.01 Å", "delta_e_kj_per_mol": 5.62}
{"conformer": "5", "shape": "O1-C2-O3-C4 0°; C2-O3-C4-C5 -44°; C5-C6-S7-O8 -174°; C6-S7-N10-C11 54°; S7-N10-C11-C12 -80°; N10 on C11 axial; C19 on C11 equatorial; C17 on C16 equatorial", "delta_e_kj_per_mol": 8.64}

O=C(Oc1cc([N+](=O)[O-])cc2c1CCCCS2)c1cncs1

{"conformer": "1", "shape": "O1-C2-O3-C4 2°; C2-O3-C4-C5 -107°; C5-C6-N7-O8 1°; O1-C2-C18-C19 2°", "delta_e_kj_per_mol": 0.00}
{"conformer": "2", "shape": "O1-C2-O3-C4 1°; C2-O3-C4-C5 -105°; C5-C6-N7-O8 -179°; O1-C2-C18-C19 -180°", "delta_e_kj_per_mol": 0.12}
{"conformer": "3", "shape": "O1-C2-O3-C4 0°; C2-O3-C4-C5 80°; C5-C6-N7-O8 1°; O1-C2-C18-C19 -2°", "delta_e_kj_per_mol": 5.31}
{"conformer": "4", "shape": "O1-C2-O3-C4 0°; C2-O3-C4-C5 -82°; C5-C6-N7-O8 -1°; O1-C2-C18-C19 -177°", "delta_e_kj_per_mol": 5.32}

O=C(Oc1cc2n[nH]nc2cc1C(=O)O)c1nnsn1

{"conformer": "1", "shape": "O1-C2-O3-C4 10°; C2-O3-C4-C5 -109°; C11-C12-C13-O14 175°; C12-C13-O15-H24 179°; O1-C2-C16-N17 180°", "delta_e_kj_per_mol": 0.00}
{"conformer": "2", "shape": "O1-C2-O3-C4 3°; C2-O3-C4-C5 -113°; C11-C12-C13-O14 14°; C12-C13-O15-H24 180°; O1-C2-C16-N17 -5°", "delta_e_kj_per_mol": 5.31}
{"conformer": "3", "shape": "O1-C2-O3-C4 7°; C2-O3-C4-C5 -52°; C11-C12-C13-O14 11°; C12-C13-O15-H24 -3°; O1-C2-C16-N17 -171°", "delta_e_kj_per_mol": 14.15}
{"conformer": "4", "shape": "O1-C2-O3-C4 -173°; C2-O3-C4-C5 -115°; C11-C12-C13-O14 158°; C12-C13-O15-H24 178°; O1-C2-C16-N17 30°", "delta_e_kj_per_mol": 22.52}
{"conformer": "5", "shape": "O1-C2-O3-C4 13°; C2-O3-C4-C5 -97°; C11-C12-C13-O14 143°; C12-C13-O15-H24 -9°; O1-C2-C16-N17 3°", "delta_e_kj_per_mol": 24.61}

O=C(Oc1cc[nH]c1/C=N/O)c1ccccn1

{"conformer": "1", "shape": "O1-C2-O3-C4 -1°; C2-O3-C4-C5 8°; N7-C8-C9-N10 -1°; C9-N10-O11-H22 179°; O1-C2-C12-C13 -1°", "delta_e_kj_per_mol": 0.00}
{"conformer": "2", "shape": "O1-C2-O3-C4 -3°; C2-O3-C4-C5 -120°; N7-C8-C9-N10 -2°; C9-N10-O11-H22 180°; O1-C2-C12-C13 1°", "delta_e_kj_per_mol": 4.43}
{"conformer": "3", "shape": "O1-C2-O3-C4 0°; C2-O3-C4-C5 -13°; N7-C8-C9-N10 -1°; C9-N10-O11-H22 180°; O1-C2-C12-C13 176°", "delta_e_kj_per_mol": 7.81}